**Calculated proton affinity by substituent (gas phase, 298.15 K, from a machine-learned potential, ±0.03 eV)**

| substituent | molecule | product | proton affinity (eV) |
| --- | --- | --- | --- |
| benzyl | N#CC1CC(=O)N(Cc2ccccc2)C1 | N#CC1CC(=[OH+])N(Cc2ccccc2)C1 | 9.214 |
| chloro | N#CC1CC(=O)N(Cl)C1 | N#CC1CC(=[OH+])N(Cl)C1 | 8.609 |
| mercapto | N#CC1CC(=O)N(S)C1 | N#CC1CC(=[OH+])N(S)C1 | 8.820 |
| dimethylamino | CN(C)N1CC(C#N)CC1=O | CN(C)N1CC(C#N)CC1=[OH+] | 9.299 |
| isopropyl | CC(C)N1CC(C#N)CC1=O | CC(C)N1CC(C#N)CC1=[OH+] | 9.161 |